# Computed reaction energies (isolated molecules, 298.15 K, ±0.02 eV)

reaction	type	reaction enthalpy (eV)	Gibbs energy of reaction (eV)	log10 K
N#CCCC(N)O + water (O) = NC(=O)CCC(N)O	addition of water to the C≡N bond	-0.792	-0.273	4.6